Bond strengths (calculated, isolated molecules, 298.15 K, some bonds left out, ±0.02 eV)

CC(=O)OCO[SiH2]CCl

bond: radicals formed; bond dissociation enthalpy (eV)
C-C: [CH3] (methyl radical) + O=[C]OCO[SiH2]CCl; 4.134
C-O: C[C]=O (acetyl radical) + [O]CO[SiH2]CCl; 4.221
C-O: CC([O])=O + [CH2]O[SiH2]CCl; 3.981
C-O: [CH2]OC(C)=O + [O][SiH2]CCl; 4.399
O-Si: CC(=O)OC[O] + [SiH2]CCl; 5.030
C-Si: CC(=O)OCO[SiH2] + [CH2]Cl; 3.796
C-Cl: [CH2][SiH2]OCOC(C)=O + [Cl] (chlorine atom); 3.507
C-H: [CH2]C(=O)OCO[SiH2]CCl + [H] (hydrogen atom); 4.290
C-H: CC(=O)O[CH]O[SiH2]CCl + [H] (hydrogen atom); 4.311
Si-H: CC(=O)OCO[SiH]CCl + [H] (hydrogen atom); 4.071
C-H: CC(=O)OCO[SiH2][CH]Cl + [H] (hydrogen atom); 4.099

CC(=O)OCO[SiH2]c1ccc(C)cc1

C-C: [CH3] (methyl radical) + Cc1ccc([SiH2]OCO[C]=O)cc1; 4.190
C-O: C[C]=O (acetyl radical) + Cc1ccc([SiH2]OC[O])cc1; 4.240
C-O: CC([O])=O + [CH2]O[SiH2]c1ccc(C)cc1; 3.998
C-O: [CH2]OC(C)=O + Cc1ccc([SiH2][O])cc1; 4.403
O-Si: CC(=O)OC[O] + Cc1ccc([SiH2])cc1; 4.973
C-Si: CC(=O)OCO[SiH2] + Cc1cc[c]cc1; 4.496
C-C: CC(=O)OCO[SiH2]c1cc[c]cc1 + [CH3] (methyl radical); 4.476
C-H: [CH2]C(=O)OCO[SiH2]c1ccc(C)cc1 + [H] (hydrogen atom); 4.314
C-H: CC(=O)O[CH]O[SiH2]c1ccc(C)cc1 + [H] (hydrogen atom); 4.330
Si-H: CC(=O)OCO[SiH]c1ccc(C)cc1 + [H] (hydrogen atom); 4.071
C-H: CC(=O)OCO[SiH2]c1[c]cc(C)cc1 + [H] (hydrogen atom); 4.832
C-H: CC(=O)OCO[SiH2]c1c[c]c(C)cc1 + [H] (hydrogen atom); 4.871
C-H: [CH2]c1ccc([SiH2]OCOC(C)=O)cc1 + [H] (hydrogen atom); 3.876

CC(=O)OCO[SiH3]

C-C: [CH3] (methyl radical) + O=[C]OCO[SiH3]; 4.134
C-O: C[C]=O (acetyl radical) + [O]CO[SiH3]; 4.201
C-O: CC([O])=O + [CH2]O[SiH3]; 3.957
C-O: [CH2]OC(C)=O + [O][SiH3]; 4.361
O-Si: CC(=O)OC[O] + [SiH3]; 4.866
C-H: [CH2]C(=O)OCO[SiH3] + [H] (hydrogen atom); 4.274
C-H: CC(=O)O[CH]O[SiH3] + [H] (hydrogen atom); 4.283
Si-H: CC(=O)OCO[SiH2] + [H] (hydrogen atom); 4.035

CC(=O)O[SiH2]OCC#N

C-C: [CH3] (methyl radical) + N#CCO[SiH2]O[C]=O; 4.197
C-O: C[C]=O (acetyl radical) + N#CCO[SiH2][O]; 4.818
O-Si: CC([O])=O + N#CCO[SiH2]; 5.380
O-Si: CC(=O)O[SiH2] + N#CC[O]; 5.341
C-O: CC(=O)O[SiH2][O] + [CH2]C#N; 3.767
C-C: [CH2]O[SiH2]OC(C)=O + [C]#N; 4.980
C-H: [CH2]C(=O)O[SiH2]OCC#N + [H] (hydrogen atom); 4.275
Si-H: CC(=O)O[SiH]OCC#N + [H] (hydrogen atom); 4.176
C-H: CC(=O)O[SiH2]O[CH]C#N + [H] (hydrogen atom); 3.860

CC(=O)O[SiH2]OCC(N)=O

C-C: [CH3] (methyl radical) + NC(=O)CO[SiH2]O[C]=O; 4.146
C-O: C[C]=O (acetyl radical) + NC(=O)CO[SiH2][O]; 4.734
O-Si: CC([O])=O + NC(=O)CO[SiH2]; 5.347
O-Si: CC(=O)O[SiH2] + NC(=O)C[O]; 5.261
C-O: CC(=O)O[SiH2][O] + [CH2]C(N)=O; 4.147
C-C: [CH2]O[SiH2]OC(C)=O + N[C]=O; 3.765
C-N: CC(=O)O[SiH2]OC[C]=O + [NH2] (amino radical); 4.377
C-H: [CH2]C(=O)O[SiH2]OCC(N)=O + [H] (hydrogen atom); 4.268
Si-H: CC(=O)O[SiH]OCC(N)=O + [H] (hydrogen atom); 4.151
C-H: CC(=O)O[SiH2]O[CH]C(N)=O + [H] (hydrogen atom); 3.972
N-H: CC(=O)O[SiH2]OCC([NH])=O + [H] (hydrogen atom); 5.050

CC(=O)[SiH2]OCc1ccc([N+](=O)[O-])cc1

C-C: [CH3] (methyl radical) + O=[C][SiH2]OCc1ccc([N+](=O)[O-])cc1; 3.287
C-Si: C[C]=O (acetyl radical) + O=[N+]([O-])c1ccc(CO[SiH2])cc1; 3.229
O-Si: CC(=O)[SiH2] + [O]Cc1ccc([N+](=O)[O-])cc1; 4.886
C-O: CC(=O)[SiH2][O] + [CH2]c1ccc([N+](=O)[O-])cc1; 3.250
C-C: [CH2]O[SiH2]C(C)=O + O=[N+]([O-])c1cc[c]cc1; 4.401
C-H: [CH2]C(=O)[SiH2]OCc1ccc([N+](=O)[O-])cc1 + [H] (hydrogen atom); 4.116
Si-H: CC(=O)[SiH]OCc1ccc([N+](=O)[O-])cc1 + [H] (hydrogen atom); 3.897
C-H: CC(=O)[SiH2]O[CH]c1ccc([N+](=O)[O-])cc1 + [H] (hydrogen atom); 3.599
C-H: CC(=O)[SiH2]OCc1[c]cc([N+](=O)[O-])cc1 + [H] (hydrogen atom); 4.934
C-H: CC(=O)[SiH2]OCc1c[c]c([N+](=O)[O-])cc1 + [H] (hydrogen atom); 5.008

CC(C)(C)CO[SiH2]C(=O)O

C-C: [CH3] (methyl radical) + C[C](C)CO[SiH2]C(=O)O; 3.859
C-C: C[C](C)C (tert-butyl radical) + [CH2]O[SiH2]C(=O)O; 3.773
C-O: [CH2]C(C)(C)C + [O][SiH2]C(=O)O; 4.345
O-Si: CC(C)(C)C[O] + O=C(O)[SiH2]; 4.930
C-Si: CC(C)(C)CO[SiH2] + O=[C]O; 3.676
C-O: CC(C)(C)CO[SiH2][C]=O + [OH] (hydroxyl radical); 4.413
C-H: [CH2]C(C)(C)CO[SiH2]C(=O)O + [H] (hydrogen atom); 4.460
C-H: CC(C)(C)[CH]O[SiH2]C(=O)O + [H] (hydrogen atom); 4.221
Si-H: CC(C)(C)CO[SiH]C(=O)O + [H] (hydrogen atom); 3.973
O-H: CC(C)(C)CO[SiH2]C([O])=O + [H] (hydrogen atom); 3.928

CC(C)(C)CO[SiH2]CO

C-C: [CH3] (methyl radical) + C[C](C)CO[SiH2]CO; 3.859
C-C: C[C](C)C (tert-butyl radical) + [CH2]O[SiH2]CO; 3.738
C-O: [CH2]C(C)(C)C + [O][SiH2]CO; 4.249
O-Si: CC(C)(C)C[O] + OC[SiH2]; 5.007
C-Si: CC(C)(C)CO[SiH2] + [CH2]O; 3.537
C-O: [CH2][SiH2]OCC(C)(C)C + [OH] (hydroxyl radical); 3.771
C-H: [CH2]C(C)(C)CO[SiH2]CO + [H] (hydrogen atom); 4.450
C-H: CC(C)(C)[CH]O[SiH2]CO + [H] (hydrogen atom); 4.198
Si-H: CC(C)(C)CO[SiH]CO + [H] (hydrogen atom); 4.056
C-H: CC(C)(C)CO[SiH2][CH]O + [H] (hydrogen atom); 3.831
O-H: CC(C)(C)CO[SiH2]C[O] + [H] (hydrogen atom); 4.141